Distorted molecules, calculated positions (Å) and forces (meV/Å, ±9). Atoms in the order of the SMILES, hydrogens last

## CC(C)CC(=O)/C=C/c1ccc(C#N)cc1

Energy above the relaxed shape: 2327 meV

C1: at (3.483, 0.507, -3.590); force (-2900, 2159, -1615)
C2: at (2.833, 1.266, -2.405); force (1031, -7226, 466)
C3: at (3.914, 1.419, -1.417); force (-1512, 2017, 4069)
C4: at (1.767, 0.279, -1.838); force (94, 2097, 884)
C5: at (0.861, 0.913, -0.809); force (230, 509, 553)
O6: at (0.931, 2.088, -0.498); force (64, 142, -278)
C7: at (-0.119, 0.042, -0.140); force (-684, -2167, -38)
C8: at (-0.998, 0.477, 0.781); force (873, 1382, -34)
C9: at (-1.982, -0.272, 1.539); force (2804, -4496, -3825)
C10: at (-2.167, -1.720, 1.246); force (-3229, 3443, 3740)
C11: at (-3.199, -2.272, 2.006); force (127, -1409, -310)
C12: at (-3.991, -1.627, 3.038); force (911, -2442, -1786)
C13: at (-4.984, -2.379, 3.745); force (4720, 3629, -3662)
N14: at (-5.733, -2.925, 4.348); force (-4742, -3512, 3693)
C15: at (-3.711, -0.353, 3.259); force (-631, 3754, 2206)
C16: at (-2.660, 0.249, 2.512); force (-3145, 5647, 3864)
H17: at (4.261, 1.145, -3.918); force (934, 420, -854)
H18: at (3.879, -0.419, -3.355); force (719, -1758, 930)
H19: at (2.738, 0.333, -4.437); force (973, 351, 915)
H20: at (2.315, 2.081, -2.638); force (-1455, 3689, -1177)
H21: at (4.385, 0.529, -0.980); force (-56, 51, -865)
H22: at (4.586, 2.168, -1.737); force (1310, 418, -397)
H23: at (3.427, 1.928, -0.474); force (908, -834, -1451)
H24: at (2.166, -0.601, -1.408); force (849, -936, 536)
H25: at (1.109, -0.076, -2.568); force (-1005, -498, -1595)
H26: at (-0.098, -1.047, -0.412); force (-12, 1104, 159)
H27: at (-0.883, 1.543, 1.028); force (-278, -350, -78)
H28: at (-1.728, -2.207, 0.464); force (1147, -1211, -1641)
H29: at (-3.459, -3.315, 1.839); force (110, 84, -81)
H30: at (-4.338, 0.285, 4.053); force (1675, -1486, -1924)
H31: at (-2.579, 1.419, 2.703); force (171, -2576, -402)

## C[S@@](=O)[C@@H](NC(N)=O)C(=O)O

Energy above the relaxed shape: 5587 meV

C1: at (1.280, -2.224, -0.665); force (2275, 5103, -5737)
S2: at (1.881, -0.855, 0.306); force (1183, -1232, 1719)
O3: at (2.495, 0.120, -0.626); force (-607, 309, -228)
C4: at (0.266, -0.192, 0.830); force (2373, 8481, -1140)
N5: at (-0.115, 0.671, -0.490); force (2168, -7067, 3297)
C6: at (-0.872, 1.639, -0.415); force (-9517, 5381, 7214)
N7: at (-1.128, 2.525, -1.373); force (4708, 1214, -4089)
O8: at (-1.676, 1.733, 0.713); force (2919, -54, -4317)
C9: at (-0.645, -0.994, 1.496); force (-2799, -3328, -987)
O10: at (-0.159, -2.038, 1.852); force (-854, -821, 1466)
O11: at (-1.952, -0.666, 1.427); force (1344, -16010, 5036)
H12: at (2.171, -2.643, -1.257); force (-1355, 1038, 655)
H13: at (0.472, -1.733, -1.308); force (1183, -1189, 393)
H14: at (0.944, -2.925, -0.118); force (-2631, -4804, 4115)
H15: at (0.487, 0.737, 1.850); force (-232, -2319, -3157)
H16: at (0.758, 0.794, -0.816); force (3827, 637, -2740)
H17: at (-1.675, 3.343, -1.273); force (-770, 160, 1163)
H18: at (-0.235, 2.835, -1.977); force (-2693, -1363, 1536)
H19: at (-1.923, 0.106, 1.225); force (-523, 15867, -4201)